Enthalpies of isomers of C8H13N, calculated (gas phase, 298.15 K, ±0.8 kJ/mol)

isomer,ΔH relative to the lowest isomer listed (kJ/mol)
C#C[C@H]1CCCC[C@H]1N,3
C#C[C@H]1CCCC[C@@H]1N,0